# Enthalpies of isomers, calculated (isolated molecules, 298.15 K)

## C9H12OS (±2 kJ/mol)

isomer: enthalpy above the lowest of these (kJ/mol)
- C#CC/C=C(\C1CC1)[S@](C)=O: 346
- C#CCCSC(=O)CC1CC1: 203
- C#C[C@H]1CCCS[C@H](C=O)C1: 165
- C=C[C@H](S/C=C/C=O)C(=C)C: 151
- COC[C@H]1C[C@H]1c1cccs1: 119
- COc1ccc(C2CCC2)s1: 116
- OC[C@H]1CC[C@@H]1c1cccs1: 65
- CC[C@H](CC=O)c1cccs1: 0

## C16H12N4OS (±1.3 kJ/mol)

- O=C(Nc1nncs1)c1ccccc1/C=C/c1ccccn1: 5
- O=C(Nc1nncs1)c1ccccc1/C=C\c1ccccn1: 0

## C12H9N3O (±3 kJ/mol)

- C#Cc1c(/C=C/c2cccnn2)noc1C: 251
- C(#Cc1cccc2c1CCN2)c1ncon1: 98
- C(=N\c1cccc2[nH]ccc12)/c1ccon1: 0

## C7H7N7O2 (±1.1 kJ/mol)

- O=C(Nc1ncn[nH]1)c1cncn1/C=N\O: 1
- O=C(Nc1ncn[nH]1)c1cncn1/C=N/O: 0